## (BeF2)3 clusters (from a machine-learned potential, ±0.5 kcal/mol), computed

| isomer | shape | neighbours per atom | relative energy (kcal/mol) |
| --- | --- | --- | --- |
| A | long | 2.2 | 0 |
| B | flat | 2.0 | 1 |
| C | compact | 2.2 | 15 |
| D | long | 2.2 | 167 |

Isomer A (Å):
atom,x,y,z
Be,-1.933,0.347,-0.711
F,-3.273,0.372,-1.038
F,1.490,0.201,-1.022
F,0.970,0.373,1.136
Be,0.171,0.308,-0.201
F,-0.849,1.437,-0.533
F,3.615,0.248,0.635
Be,2.275,0.268,0.311
F,-0.928,-0.783,-0.379

Neighbours:
Be: 2 with 3 F, 1 with 4 F
F: 4 with 2 Be, 2 with 1 Be

Isomer B (Å):
9
Be3F6
F      -0.270     -0.237     -1.105
F       0.749     -3.710      1.430
F       1.408     -1.761     -0.161
F       2.224      0.129     -1.748
F      -0.966     -2.047      0.403
Be      1.226     -0.551     -1.076
F      -2.799     -0.466     -0.544
Be     -1.484     -0.873     -0.428
Be      0.431     -2.622      0.641

Neighbours:
Be: 3 with 3 F
F: 3 with 2 Be, 3 with 1 Be

Isomer C (Å):
atom,x,y,z
F,-0.711,1.411,-1.026
F,0.373,-2.538,0.621
F,0.355,-0.789,-1.380
Be,-0.828,0.618,0.230
Be,0.025,-1.293,0.117
Be,0.054,0.512,-2.087
F,-1.573,-0.650,0.179
F,0.413,0.197,0.900
F,0.333,0.937,-3.372

Neighbours:
Be: 2 with 3 F, 1 with 4 F
F: 4 with 2 Be, 2 with 1 Be

---

## (Cu2O)3 clusters (machine-learned potential, ±0.05 eV)

isomer  shape      neighbours per atom  relative energy (eV)
A       flattened  2.0                  0.0
B       compact    2.0                  0.0
C       round      2.0                  0.1
D       compact    2.2                  0.5
E       compact    2.2                  0.9

Isomer A (Å):
O (0.94, -0.88, -2.68); Cu (2.39, -1.38, -1.60); Cu (0.49, 0.15, -1.19); Cu (1.83, 0.39, -3.56); Cu (4.64, -0.46, -0.46); O (3.34, -1.59, -0.01); Cu (-0.52, -0.27, 1.31); O (0.65, 0.84, 0.55); Cu (2.11, -0.33, 0.62)

Neighbours:
Cu: 3 with 2 O, 3 with 1 O
O: 3 with 3 Cu

Isomer B (Å):
atom,x,y,z
Cu,0.371,-1.707,2.250
Cu,-1.105,-1.358,0.009
Cu,1.295,-0.754,-0.119
O,1.458,0.813,-1.128
Cu,-2.592,0.862,0.481
O,-2.087,-0.080,-0.941
O,0.433,-2.269,0.562
Cu,-0.411,0.729,-1.134
Cu,1.590,1.904,0.273

Neighbours:
Cu: 3 with 1 O, 3 with 2 O
O: 3 with 3 Cu

Isomer C (Å):
atom,x,y,z
Cu,0.653,-1.487,1.879
Cu,-1.341,-2.027,0.363
Cu,1.006,-2.097,-0.485
O,-2.001,-0.323,0.035
Cu,-0.777,0.312,1.245
O,0.881,0.347,2.090
O,0.122,-2.994,0.975
Cu,-0.476,-0.233,-1.141
Cu,1.541,0.239,0.294

Neighbours:
Cu: 3 with 2 O, 3 with 1 O
O: 3 with 3 Cu